## Deprotonation enthalpies, calculated (gas phase, 298.15 K, ±2 kJ/mol)

### CC#CC(F)Cc1ccc(N)cc1

ion formed	atom	deprotonation enthalpy (kJ/mol)
CC#CC(F)Cc1ccc([NH-])cc1	N	1520.8

### CC(=O)C(C)F

ion formed	atom	deprotonation enthalpy (kJ/mol)
[CH2-]C(=O)C(C)F	C	1513.9
CC(=O)[C-](C)F	C	1536.2

### CC(=O)C(F)Cc1ccncc1

ion formed	atom	deprotonation enthalpy (kJ/mol)
[CH2-]C(=O)C(F)Cc1ccncc1	C	1482.2
CC(=O)[C-](F)Cc1ccncc1	C	1494.3

### CC(=O)CC(C)F

ion formed	atom	deprotonation enthalpy (kJ/mol)
CC(=O)[CH-]C(C)F	C	1498.8
[CH2-]C(=O)CC(C)F	C	1510.9

### CC(=O)CC(F)C1CC1

ion formed	atom	deprotonation enthalpy (kJ/mol)
CC(=O)[CH-]C(F)C1CC1	C	1493.2
[CH2-]C(=O)CC(F)C1CC1	C	1506.7

### CC(=O)CC(F)CC(=O)O

ion formed	atom	deprotonation enthalpy (kJ/mol)
CC(=O)CC(F)CC(=O)[O-]	O	1395.6
CC(=O)[CH-]C(F)CC(=O)O	C	1405.4
[CH2-]C(=O)CC(F)CC(=O)O	C	1422.4
CC(=O)CC(F)[CH-]C(=O)O	C	1477.6

### CC(=O)CC(F)CC(F)F

ion formed	atom	deprotonation enthalpy (kJ/mol)
CC(=O)[CH-]C(F)CC(F)F	C	1467.6
[CH2-]C(=O)CC(F)CC(F)F	C	1491.4

### CC(=O)CC(F)CCl

ion formed	atom	deprotonation enthalpy (kJ/mol)
CC(=O)[CH-]C(F)CCl	C	1472.8
[CH2-]C(=O)CC(F)CCl	C	1490.7